## Computed bonds broken and formed (isolated molecules, 298.15 K, bond dissociation enthalpies in kcal/mol, machine-learned potential, ±0.5 kcal/mol)

NC1CCC(=O)C(Br)C1 + N (ammonia) → NC1CCC(=O)C(N)C1 + Br (hydrogen bromide)
Broken: C-Br in NC1CCC(=O)C(Br)C1 61.3, N-H in N (ammonia) 107.2
Formed: C-N in NC1CCC(=O)C(N)C1 79.2, Br-H in Br (hydrogen bromide) 87.2
ΔH = 168.5 - 166.4 = 2.1 kcal/mol